Bond strengths, computed (isolated molecules, 298.15 K, ±0.5 kcal/mol):

N#Cc1cccc2cc(N)[nH]c12:

bond: radicals formed; bond dissociation enthalpy (kcal/mol)
C-C: [C]#N + Nc1cc2ccc[c]c2[nH]1; 137.1
C-N: N#Cc1cccc2c[c][nH]c12 + amino radical ([NH2]); 110.8
C-H: N#Cc1[c]ccc2cc(N)[nH]c12 + hydrogen atom ([H]); 114.9
C-H: N#Cc1c[c]cc2cc(N)[nH]c12 + hydrogen atom ([H]); 113.5
C-H: N#Cc1cc[c]c2cc(N)[nH]c12 + hydrogen atom ([H]); 113.3
C-H: N#Cc1cccc2[c]c(N)[nH]c12 + hydrogen atom ([H]); 120.7
N-H: N#Cc1cccc2cc([NH])[nH]c12 + hydrogen atom ([H]); 81.6
N-H: N#Cc1cccc2c1[N]C(N)=C2 + hydrogen atom ([H]); 85.5

CSCOC(=O)CC(=O)O:

C-S: methyl radical ([CH3]) + O=C(O)CC(=O)OC[S]; 74.5
C-S: C[S] + [CH2]OC(=O)CC(=O)O; 73.3
C-O: [CH2]SC + [O]C(=O)CC(=O)O; 83.4
C-O: CSC[O] + O=[C]CC(=O)O; 98.3
C-C: CSCO[C]=O + [CH2]C(=O)O; 87.5
C-C: [CH2]C(=O)OCSC + O=[C]O; 87.1
C-O: CSCOC(=O)C[C]=O + hydroxyl radical ([OH]); 109.5
C-H: [CH2]SCOC(=O)CC(=O)O + hydrogen atom ([H]); 95.6
C-H: CS[CH]OC(=O)CC(=O)O + hydrogen atom ([H]); 95.7
C-H: CSCOC(=O)[CH]C(=O)O + hydrogen atom ([H]); 93.3
O-H: CSCOC(=O)CC([O])=O + hydrogen atom ([H]); 111.0